Bond strengths, calculated (isolated molecules, 298.15 K, from a machine-learned potential, ±2 kJ/mol)

CC#CCSC:

bond	radicals formed	bond dissociation enthalpy (kJ/mol)
C-S	[CH2]C#CC + C[S]	253.8
C-S	CC#CC[S] + methyl radical ([CH3])	313.5
C-H	CC#C[CH]SC + hydrogen atom ([H])	344.9
C-H	[CH2]C#CCSC + hydrogen atom ([H])	379.5
C-H	[CH2]SCC#CC + hydrogen atom ([H])	394.9
C-C	[C]#CC + [CH2]SC	484.1
C-C	methyl radical ([CH3]) + [C]#CCSC	525.2

N#Cc1cc2ccc(O)cc2o1:

bond	radicals formed	bond dissociation enthalpy (kJ/mol)
O-H	N#Cc1cc2ccc([O])cc2o1 + hydrogen atom ([H])	359.3
C-O	N#Cc1cc2cc[c]cc2o1 + hydroxyl radical ([OH])	467.0
C-H	N#Cc1cc2[c]cc(O)cc2o1 + hydrogen atom ([H])	477.2
C-H	N#Cc1cc2c[c]c(O)cc2o1 + hydrogen atom ([H])	477.5
C-H	N#Cc1cc2ccc(O)[c]c2o1 + hydrogen atom ([H])	487.3
C-H	N#Cc1[c]c2ccc(O)cc2o1 + hydrogen atom ([H])	506.5
C-C	[C]#N + Oc1ccc2c[c]oc2c1	578.7

C[N+]([O-])=CC=O:

bond	radicals formed	bond dissociation enthalpy (kJ/mol)
C-H	C[N+]([O-])=C[C]=O + hydrogen atom ([H])	383.7
C-H	[CH2][N+]([O-])=CC=O + hydrogen atom ([H])	395.5
C-C	[CH]=[N+](C)[O-] + formyl radical ([CH]=O)	420.7
C-H	C[N+]([O-])=[C]C=O + hydrogen atom ([H])	485.8

C=CC(CCl)NC=COC(F)(F)F:

bond	radicals formed	bond dissociation enthalpy (kJ/mol)
C-N	C=C[CH]CCl + [NH]C=COC(F)(F)F	239.3
C-C	C=C[CH]NC=COC(F)(F)F + [CH2]Cl	278.1
C-O	C=CC(CCl)NC=C[O] + F[C](F)F	278.8
C-H	C=C[C](CCl)NC=COC(F)(F)F + hydrogen atom ([H])	347.9
C-Cl	[CH2]C(C=C)NC=COC(F)(F)F + chlorine atom ([Cl])	357.5
N-H	C=CC(CCl)[N]C=COC(F)(F)F + hydrogen atom ([H])	357.6
C-C	vinyl radical ([CH]=C) + FC(F)(F)OC=CN[CH]CCl	376.1
C-H	C=CC([CH]Cl)NC=COC(F)(F)F + hydrogen atom ([H])	416.8
C-N	C=CC([NH])CCl + [CH]=COC(F)(F)F	431.5
C-H	C=CC(CCl)N[C]=COC(F)(F)F + hydrogen atom ([H])	456.4
C-O	[CH]=CNC(C=C)CCl + [O]C(F)(F)F	459.2
C-H	C=[C]C(CCl)NC=COC(F)(F)F + hydrogen atom ([H])	460.7
C-H	[CH]=CC(CCl)NC=COC(F)(F)F + hydrogen atom ([H])	466.2
C-H	C=CC(CCl)NC=[C]OC(F)(F)F + hydrogen atom ([H])	476.4
C-F	C=CC(CCl)NC=CO[C](F)F + fluorine atom ([F])	534.8